**Vibrations of CN1C[C@H](F)C[C@H](Cl)[C@H]1CN, C7H14ClFN2, calculated (isolated molecules, harmonic)**

Vibrational wavenumbers, cm⁻¹: 61, 119, 137, 157, 216, 220, 236, 271, 287, 352, 361, 409, 414, 434, 497, 501, 504, 662, 792, 832, 861, 890, 936, 958, 998, 1026, 1060, 1077, 1110, 1125, 1141, 1149, 1165, 1177, 1189, 1239, 1247, 1275, 1292, 1304, 1315, 1342, 1356, 1365, 1407, 1414, 1427, 1433, 1465, 1497, 1502, 1510, 1516, 1541, 1643, 2928, 2938, 2959, 3014, 3052, 3073, 3093, 3097, 3107, 3112, 3127, 3137, 3512, 3606
Zero-point energy: 5.900 eV
Entropy at 298.15 K (vibrations below 60 cm^-1 counted as 60): 433.2 J/(mol K)
Rotational constants (GHz): 1.065, 0.827, 0.523